**Computed conformers of O=C(O)CC(=O)c1ccccc1 (gas phase, atoms numbered as in the SMILES, hydrogens last, from a machine-learned potential, ±0.1 kcal/mol)**

| conformer | shape | ΔE (kcal/mol) |
| --- | --- | --- |
| 1 | O1-C2-O3-H13 180°; O1-C2-C4-C5 -180°; C2-C4-C5-O6 0°; C4-C5-C7-C8 -178°; hydrogen bond O3-H···O6 1.71 Å | 0.00 |
| 2 | O1-C2-O3-H13 1°; O1-C2-C4-C5 -127°; C2-C4-C5-O6 -117°; C4-C5-C7-C8 -175° | 0.62 |
| 3 | O1-C2-O3-H13 -4°; O1-C2-C4-C5 98°; C2-C4-C5-O6 -1°; C4-C5-C7-C8 -179° | 0.84 |
| 4 | O1-C2-O3-H13 -2°; O1-C2-C4-C5 -15°; C2-C4-C5-O6 111°; C4-C5-C7-C8 -3° | 1.17 |